Isomers, computed (isolated molecules, 298.15 K, machine-learned potential, ±0.01 eV)

**C10H16N6O**

isomer	ΔH relative to the lowest isomer listed (eV)
CC(=O)N[C@@H]1CCN[C@@H](/N=C\c2nnc[nH]2)C1	0.277
CC(=O)N[C@@H]1CCN[C@H](/N=C\c2nnc[nH]2)C1	0.134
CC(=O)N[C@@H]1CCN[C@H](/N=C/c2nnc[nH]2)C1	0.024
CC(=O)N[C@@H]1CCN[C@@H](/N=C/c2nnc[nH]2)C1	0.000

**C6H7FO3**

isomer	ΔH relative to the lowest isomer listed (eV)
O=C[C@@H](/C=C/F)CC(=O)O	0.016
O=C[C@@H](/C=C\F)CC(=O)O	0.000